Bond dissociation enthalpy by substituent (calculated, gas phase, 298.15 K, ±0.5 kcal/mol)

substituent	molecule	product	bond dissociation enthalpy (kcal/mol)
amino	1-aminonaphthalene, Nc1cccc2ccccc12	Nc1cccc2cc[c]cc12 + [H]	112.8
methyl	1-methylnaphthalene, Cc1cccc2ccccc12	Cc1cccc2cc[c]cc12 + [H]	112.6
vinyl	1-vinylnaphthalene, C=Cc1cccc2ccccc12	C=Cc1cccc2cc[c]cc12 + [H]	112.6
ethyl	1-ethylnaphthalene, CCc1cccc2ccccc12	CCc1cccc2cc[c]cc12 + [H]	112.6
acetamido	1-acetamidonaphthalene, CC(=O)Nc1cccc2ccccc12	CC(=O)Nc1cccc2cc[c]cc12 + [H]	112.8
carboxymethyl	1-carboxymethylnaphthalene, O=C(O)Cc1cccc2ccccc12	O=C(O)Cc1cccc2cc[c]cc12 + [H]	112.8
methylthio	1-methylthionaphthalene, CSc1cccc2ccccc12	CSc1cccc2cc[c]cc12 + [H]	112.6
carbamoyl	1-carbamoylnaphthalene, NC(=O)c1cccc2ccccc12	NC(=O)c1cccc2cc[c]cc12 + [H]	112.7
methylsulfinyl	1-methylsulfinylnaphthalene, CS(=O)c1cccc2ccccc12	CS(=O)c1cccc2cc[c]cc12 + [H]	112.9
cyclobutyl	1-cyclobutylnaphthalene, c1ccc2c(C3CCC3)cccc2c1	[c]1ccc2cccc(C3CCC3)c2c1 + [H]	112.6
4-aminophenyl	1-(4-aminophenyl)naphthalene, Nc1ccc(-c2cccc3ccccc23)cc1	Nc1ccc(-c2cccc3cc[c]cc23)cc1 + [H]	112.6
cyclopropyl	1-cyclopropylnaphthalene, c1ccc2c(C3CC3)cccc2c1	[c]1ccc2cccc(C3CC3)c2c1 + [H]	112.5
cyanomethyl	1-cyanomethylnaphthalene, N#CCc1cccc2ccccc12	N#CCc1cccc2cc[c]cc12 + [H]	112.9
hydroxymethyl	1-hydroxymethylnaphthalene, OCc1cccc2ccccc12	OCc1cccc2cc[c]cc12 + [H]	112.6
hydroxy	1-hydroxynaphthalene, Oc1cccc2ccccc12	Oc1cccc2cc[c]cc12 + [H]	112.8
propargyl	1-propargylnaphthalene, C#CCc1cccc2ccccc12	C#CCc1cccc2cc[c]cc12 + [H]	112.7
ethynyl	1-ethynylnaphthalene, C#Cc1cccc2ccccc12	C#Cc1cccc2cc[c]cc12 + [H]	112.7
formyl	1-formylnaphthalene, O=Cc1cccc2ccccc12	O=Cc1cccc2cc[c]cc12 + [H]	112.6
isopropyl	1-isopropylnaphthalene, CC(C)c1cccc2ccccc12	CC(C)c1cccc2cc[c]cc12 + [H]	112.5
methoxymethyl	1-methoxymethylnaphthalene, COCc1cccc2ccccc12	COCc1cccc2cc[c]cc12 + [H]	112.6
2-hydroxyethyl	1-(2-hydroxyethyl)naphthalene, OCCc1cccc2ccccc12	OCCc1cccc2cc[c]cc12 + [H]	112.7
nitro	1-nitronaphthalene, O=[N+]([O-])c1cccc2ccccc12	O=[N+]([O-])c1cccc2cc[c]cc12 + [H]	113.0
trimethylsilyl	1-trimethylsilylnaphthalene, C[Si](C)(C)c1cccc2ccccc12	C[Si](C)(C)c1cccc2cc[c]cc12 + [H]	112.6
difluoromethyl	1-difluoromethylnaphthalene, FC(F)c1cccc2ccccc12	FC(F)c1cccc2cc[c]cc12 + [H]	112.8
2-oxopropyl	1-(2-oxopropyl)naphthalene, CC(=O)Cc1cccc2ccccc12	CC(=O)Cc1cccc2cc[c]cc12 + [H]	112.8
4-methylphenyl	1-(4-methylphenyl)naphthalene, Cc1ccc(-c2cccc3ccccc23)cc1	Cc1ccc(-c2cccc3cc[c]cc23)cc1 + [H]	112.6
dihydroxyboryl	1-dihydroxyborylnaphthalene, OB(O)c1cccc2ccccc12	OB(O)c1cccc2cc[c]cc12 + [H]	112.5
methoxycarbonyl	1-methoxycarbonylnaphthalene, COC(=O)c1cccc2ccccc12	COC(=O)c1cccc2cc[c]cc12 + [H]	112.5
carboxy	1-carboxynaphthalene, O=C(O)c1cccc2ccccc12	O=C(O)c1cccc2cc[c]cc12 + [H]	112.5
phenoxy	1-phenoxynaphthalene, c1ccc(Oc2cccc3ccccc23)cc1	[c]1ccc2cccc(Oc3ccccc3)c2c1 + [H]	112.9
benzyl	1-benzylnaphthalene, c1ccc(Cc2cccc3ccccc23)cc1	[c]1ccc2cccc(Cc3ccccc3)c2c1 + [H]	112.6
aminomethyl	1-aminomethylnaphthalene, NCc1cccc2ccccc12	NCc1cccc2cc[c]cc12 + [H]	112.7
silyl	1-silylnaphthalene, [SiH3]c1cccc2ccccc12	[SiH3]c1cccc2cc[c]cc12 + [H]	112.8
H	naphthalene, c1ccc2ccccc2c1	[c]1ccc2ccccc2c1 + [H]	112.8
isopropenyl	1-isopropenylnaphthalene, C=C(C)c1cccc2ccccc12	C=C(C)c1cccc2cc[c]cc12 + [H]	112.6
trifluoromethoxy	1-trifluoromethoxynaphthalene, FC(F)(F)Oc1cccc2ccccc12	FC(F)(F)Oc1cccc2cc[c]cc12 + [H]	113.0
methylsulfonyl	1-methylsulfonylnaphthalene, CS(=O)(=O)c1cccc2ccccc12	CS(=O)(=O)c1cccc2cc[c]cc12 + [H]	112.9
oxiranyl	1-oxiranylnaphthalene, c1ccc2c(C3CO3)cccc2c1	[c]1ccc2cccc(C3CO3)c2c1 + [H]	112.7
fluoro	1-fluoronaphthalene, Fc1cccc2ccccc12	Fc1cccc2cc[c]cc12 + [H]	113.0
2-furyl	1-(2-furyl)naphthalene, c1coc(-c2cccc3ccccc23)c1	[c]1ccc2cccc(-c3ccco3)c2c1 + [H]	112.6

substituent,molecule,product,bond dissociation enthalpy (kcal/mol)
carboxy,O=CN(CC(=O)O)Cc1ccc(F)cc1,[CH]=O + O=C(O)C[N]Cc1ccc(F)cc1,95.0
chloromethyl,O=CN(CCCl)Cc1ccc(F)cc1,[CH]=O + Fc1ccc(C[N]CCCl)cc1,95.4
amino,NCN(C=O)Cc1ccc(F)cc1,NC[N]Cc1ccc(F)cc1 + [CH]=O,94.3
2-thienyl,O=CN(Cc1ccc(F)cc1)Cc1cccs1,[CH]=O + Fc1ccc(C[N]Cc2cccs2)cc1,97.0
oxiranyl,O=CN(Cc1ccc(F)cc1)CC1CO1,[CH]=O + Fc1ccc(C[N]CC2CO2)cc1,96.7
H,CN(C=O)Cc1ccc(F)cc1,C[N]Cc1ccc(F)cc1 + [CH]=O,94.7

substituent,molecule,product,bond dissociation enthalpy (kcal/mol)
vinyl,C=CCC#CNC(C)=O,[CH2]C=C + [C]#CNC(C)=O,98.5
carbamoyl,CC(=O)NC#CCC(N)=O,[C]#CNC(C)=O + [CH2]C(N)=O,111.5
4-pyridyl,CC(=O)NC#CCc1ccncc1,[C]#CNC(C)=O + [CH2]c1ccncc1,100.6
H,CC#CNC(C)=O,[CH3] + [C]#CNC(C)=O,114.0
2-furyl,CC(=O)NC#CCc1ccco1,[C]#CNC(C)=O + [CH2]c1ccco1,96.3
aminomethyl,CC(=O)NC#CCCN,[C]#CNC(C)=O + [CH2]CN,114.4